Bond dissociation enthalpies (calculated, gas phase, 298.15 K, machine-learned potential, ±0.02 eV):

CC(C)(C)CCCCCC#N

bond,radicals formed,bond dissociation enthalpy (eV)
C-C,[CH2]CCCC(C)(C)C + [CH2]C#N,3.625
C-C,tert-butyl radical (C[C](C)C) + [CH2]CCCCC#N,3.727
C-C,methyl radical ([CH3]) + C[C](C)CCCCCC#N,3.768
C-C,[CH2]C(C)(C)C + [CH2]CCCC#N,3.846
C-C,[CH2]CC(C)(C)C + [CH2]CCC#N,3.852
C-C,[CH2]CCC(C)(C)C + [CH2]CC#N,3.941
C-H,CC(C)(C)CCCC[CH]C#N + hydrogen atom ([H]),4.070
C-H,CC(C)(C)C[CH]CCCC#N + hydrogen atom ([H]),4.266
C-H,CC(C)(C)CC[CH]CCC#N + hydrogen atom ([H]),4.309
C-H,CC(C)(C)[CH]CCCCC#N + hydrogen atom ([H]),4.314
C-H,CC(C)(C)CCC[CH]CC#N + hydrogen atom ([H]),4.360
C-H,[CH2]C(C)(C)CCCCCC#N + hydrogen atom ([H]),4.433
C-C,[CH2]CCCCC(C)(C)C + [C]#N,5.271

CC(C)(C)CCCCCC(=O)O

bond,radicals formed,bond dissociation enthalpy (eV)
C-C,tert-butyl radical (C[C](C)C) + [CH2]CCCCC(=O)O,3.723
C-C,[CH2]CCCC(C)(C)C + [CH2]C(=O)O,3.736
C-C,methyl radical ([CH3]) + C[C](C)CCCCCC(=O)O,3.767
C-C,[CH2]CC(C)(C)C + [CH2]CCC(=O)O,3.839
C-C,[CH2]C(C)(C)C + [CH2]CCCC(=O)O,3.849
C-C,[CH2]CCC(C)(C)C + [CH2]CC(=O)O,3.879
C-C,[CH2]CCCCC(C)(C)C + O=[C]O,4.045
C-H,CC(C)(C)CCCC[CH]C(=O)O + hydrogen atom ([H]),4.055
C-H,CC(C)(C)C[CH]CCCC(=O)O + hydrogen atom ([H]),4.271
C-H,CC(C)(C)CC[CH]CCC(=O)O + hydrogen atom ([H]),4.299
C-H,CC(C)(C)[CH]CCCCC(=O)O + hydrogen atom ([H]),4.313
C-H,CC(C)(C)CCC[CH]CC(=O)O + hydrogen atom ([H]),4.327
C-H,[CH2]C(C)(C)CCCCCC(=O)O + hydrogen atom ([H]),4.449
C-O,CC(C)(C)CCCCC[C]=O + hydroxyl radical ([OH]),4.746
O-H,CC(C)(C)CCCCCC([O])=O + hydrogen atom ([H]),4.747

CC(C)(C)CCCCCC(C)(C)C

bond,radicals formed,bond dissociation enthalpy (eV)
C-C,tert-butyl radical (C[C](C)C) + [CH2]CCCCC(C)(C)C,3.718
C-C,methyl radical ([CH3]) + C[C](C)CCCCCC(C)(C)C,3.765
C-C,[CH2]CC(C)(C)C + [CH2]CCC(C)(C)C,3.830
C-C,[CH2]C(C)(C)C + [CH2]CCCC(C)(C)C,3.846
C-H,CC(C)(C)C[CH]CCCC(C)(C)C + hydrogen atom ([H]),4.267
C-H,CC(C)(C)CC[CH]CCC(C)(C)C + hydrogen atom ([H]),4.293
C-H,CC(C)(C)[CH]CCCCC(C)(C)C + hydrogen atom ([H]),4.308
C-H,[CH2]C(C)(C)CCCCCC(C)(C)C + hydrogen atom ([H]),4.419

CC(C)(C)CCCCCC1CC1

bond,radicals formed,bond dissociation enthalpy (eV)
C-C,tert-butyl radical (C[C](C)C) + [CH2]CCCCC1CC1,3.718
C-C,[CH2]CCCC(C)(C)C + [CH2]C1CC1,3.738
C-C,methyl radical ([CH3]) + C[C](C)CCCCCC1CC1,3.765
C-C,[CH2]CC(C)(C)C + [CH2]CCC1CC1,3.825
C-C,[CH2]C(C)(C)C + [CH2]CCCC1CC1,3.846
C-C,[CH2]CCC(C)(C)C + [CH2]CC1CC1,3.859
C-H,CC(C)(C)CCCC[CH]C1CC1 + hydrogen atom ([H]),4.195
C-C,[CH2]CCCCC(C)(C)C + [CH]1CC1,4.259
C-H,CC(C)(C)C[CH]CCCC1CC1 + hydrogen atom ([H]),4.261
C-H,CC(C)(C)CC[CH]CCC1CC1 + hydrogen atom ([H]),4.290
C-H,CC(C)(C)CCC[CH]CC1CC1 + hydrogen atom ([H]),4.291
C-H,CC(C)(C)[CH]CCCCC1CC1 + hydrogen atom ([H]),4.308
C-H,[CH2]C(C)(C)CCCCCC1CC1 + hydrogen atom ([H]),4.424
C-H,CC(C)(C)CCCCC[C]1CC1 + hydrogen atom ([H]),4.603
C-H,CC(C)(C)CCCCCC1[CH]C1 + hydrogen atom ([H]),4.721

CC(C)(C)CCCCCCN

bond,radicals formed,bond dissociation enthalpy (eV)
C-C,[CH2]CCCCC(C)(C)C + [CH2]N,3.537
C-N,[CH2]CCCCCC(C)(C)C + amino radical ([NH2]),3.690
C-C,tert-butyl radical (C[C](C)C) + [CH2]CCCCCN,3.727
C-C,methyl radical ([CH3]) + C[C](C)CCCCCCN,3.766
C-C,[CH2]CC(C)(C)C + [CH2]CCCN,3.822
C-C,[CH2]C(C)(C)C + [CH2]CCCCN,3.841
C-C,[CH2]CCC(C)(C)C + [CH2]CCN,3.844
C-C,[CH2]CCCC(C)(C)C + [CH2]CN,3.852
C-H,CC(C)(C)CCCCC[CH]N + hydrogen atom ([H]),3.992
C-H,CC(C)(C)CCC[CH]CCN + hydrogen atom ([H]),4.265
C-H,CC(C)(C)C[CH]CCCCN + hydrogen atom ([H]),4.281
N-H,CC(C)(C)CCCCCC[NH] + hydrogen atom ([H]),4.295
C-H,CC(C)(C)CC[CH]CCCN + hydrogen atom ([H]),4.298
C-H,CC(C)(C)[CH]CCCCCN + hydrogen atom ([H]),4.310
C-H,CC(C)(C)CCCC[CH]CN + hydrogen atom ([H]),4.317
C-H,[CH2]C(C)(C)CCCCCCN + hydrogen atom ([H]),4.426

CC(C)(C)CCCCCCO

bond,radicals formed,bond dissociation enthalpy (eV)
C-C,tert-butyl radical (C[C](C)C) + [CH2]CCCCCO,3.719
C-C,[CH2]CCCCC(C)(C)C + [CH2]O,3.736
C-C,methyl radical ([CH3]) + C[C](C)CCCCCCO,3.765
C-C,[CH2]CC(C)(C)C + [CH2]CCCO,3.830
C-C,[CH2]C(C)(C)C + [CH2]CCCCO,3.846
C-C,[CH2]CCC(C)(C)C + [CH2]CCO,3.859
C-C,[CH2]CCCC(C)(C)C + [CH2]CO,3.862
C-O,[CH2]CCCCCC(C)(C)C + hydroxyl radical ([OH]),4.075
C-H,CC(C)(C)CCCCC[CH]O + hydrogen atom ([H]),4.120
C-H,CC(C)(C)CCC[CH]CCO + hydrogen atom ([H]),4.261
C-H,CC(C)(C)C[CH]CCCCO + hydrogen atom ([H]),4.267
C-H,CC(C)(C)CC[CH]CCCO + hydrogen atom ([H]),4.291
C-H,CC(C)(C)[CH]CCCCCO + hydrogen atom ([H]),4.309
C-H,CC(C)(C)CCCC[CH]CO + hydrogen atom ([H]),4.336
C-H,[CH2]C(C)(C)CCCCCCO + hydrogen atom ([H]),4.446
O-H,CC(C)(C)CCCCCC[O] + hydrogen atom ([H]),4.534

CC(C)(C)CCCCCCc1ccccc1

bond,radicals formed,bond dissociation enthalpy (eV)
C-C,[CH2]CCCCC(C)(C)C + benzyl radical ([CH2]c1ccccc1),3.349
C-C,tert-butyl radical (C[C](C)C) + [CH2]CCCCCc1ccccc1,3.717
C-C,methyl radical ([CH3]) + C[C](C)CCCCCCc1ccccc1,3.752
C-C,[CH2]CC(C)(C)C + [CH2]CCCc1ccccc1,3.819
C-H,CC(C)(C)CCCCC[CH]c1ccccc1 + hydrogen atom ([H]),3.838
C-C,[CH2]C(C)(C)C + [CH2]CCCCc1ccccc1,3.846
C-C,[CH2]CCC(C)(C)C + [CH2]CCc1ccccc1,3.863
C-C,[CH2]CCCC(C)(C)C + [CH2]Cc1ccccc1,3.882
C-H,CC(C)(C)CC[CH]CCCc1ccccc1 + hydrogen atom ([H]),4.248
C-H,CC(C)(C)C[CH]CCCCc1ccccc1 + hydrogen atom ([H]),4.266
C-H,CC(C)(C)CCCC[CH]Cc1ccccc1 + hydrogen atom ([H]),4.294
C-H,CC(C)(C)CCC[CH]CCc1ccccc1 + hydrogen atom ([H]),4.294
C-H,CC(C)(C)[CH]CCCCCc1ccccc1 + hydrogen atom ([H]),4.304
C-H,[CH2]C(C)(C)CCCCCCc1ccccc1 + hydrogen atom ([H]),4.422
C-C,[CH2]CCCCCC(C)(C)C + phenyl radical ([c]1ccccc1),4.454
C-H,CC(C)(C)CCCCCCc1c[c]ccc1 + hydrogen atom ([H]),4.859
C-H,CC(C)(C)CCCCCCc1[c]cccc1 + hydrogen atom ([H]),4.869
C-H,CC(C)(C)CCCCCCc1cc[c]cc1 + hydrogen atom ([H]),4.894

CC(C)(C)CCCCCCl

bond,radicals formed,bond dissociation enthalpy (eV)
C-Cl,[CH2]CCCCC(C)(C)C + chlorine atom ([Cl]),3.691
C-C,tert-butyl radical (C[C](C)C) + [CH2]CCCCCl,3.722
C-C,methyl radical ([CH3]) + C[C](C)CCCCCCl,3.769
C-C,[CH2]C(C)(C)C + [CH2]CCCCl,3.843
C-C,[CH2]CC(C)(C)C + [CH2]CCCl,3.844
C-C,[CH2]CCCC(C)(C)C + [CH2]Cl,3.845
C-C,[CH2]CCC(C)(C)C + [CH2]CCl,3.865
C-H,CC(C)(C)CCCC[CH]Cl + hydrogen atom ([H]),4.233
C-H,CC(C)(C)CCC[CH]CCl + hydrogen atom ([H]),4.245
C-H,CC(C)(C)C[CH]CCCCl + hydrogen atom ([H]),4.267
C-H,CC(C)(C)CC[CH]CCCl + hydrogen atom ([H]),4.304
C-H,CC(C)(C)[CH]CCCCCl + hydrogen atom ([H]),4.322
C-H,[CH2]C(C)(C)CCCCCCl + hydrogen atom ([H]),4.424